Relaxed molecules: computed positions (Å); atoms in the order of the SMILES, hydrogens last

# O=C(O)C/C=C\OC[N+](=O)[O-]

{"atoms": ["O", "C", "O", "C", "C", "C", "O", "C", "N", "O", "O", "H", "H", "H", "H", "H", "H", "H"],
 "positions": [[-0.521, -3.059, -1.154], [-0.047, -2.691, -0.111], [-0.124, -3.418, 1.021], [0.711, -1.411, 0.116], [0.665, -0.515, -1.075], [0.677, 0.809, -0.996], [0.827, 1.452, 0.22], [0.031, 2.553, 0.379], [-1.387, 2.175, 0.792], [-1.64, 1.009, 1.01], [-2.157, 3.116, 0.879], [-0.609, -4.221, 0.794], [0.308, -0.914, 0.997], [1.737, -1.695, 0.365], [0.602, -0.964, -2.054], [0.617, 1.464, -1.856], [0.407, 3.161, 1.197], [-0.098, 3.146, -0.525]]}

# CC(=O)NCOC(=N)CCl

{"atoms": ["C", "C", "O", "N", "C", "O", "C", "N", "C", "Cl", "H", "H", "H", "H", "H", "H", "H", "H", "H"],
 "positions": [[1.377, 0.448, -2.366], [1.619, -0.681, -1.396], [1.921, -1.799, -1.758], [1.509, -0.383, -0.057], [0.896, 0.783, 0.463], [-0.547, 0.752, 0.406], [-1.128, -0.1, 1.274], [-0.457, -0.813, 2.071], [-2.621, -0.015, 1.086], [-3.507, -1.063, 2.203], [2.076, 1.265, -2.194], [1.516, 0.06, -3.369], [0.366, 0.84, -2.262], [1.531, -1.184, 0.555], [1.161, 1.655, -0.121], [1.19, 0.91, 1.5], [-1.08, -1.373, 2.645], [-2.95, 1.007, 1.247], [-2.874, -0.31, 0.072]]}

# N#CCC(=O)Cc1ccccc1

{"atoms": ["N", "C", "C", "C", "O", "C", "C", "C", "C", "C", "C", "C", "H", "H", "H", "H", "H", "H", "H", "H", "H"],
 "positions": [[3.259, -1.0, 0.96], [2.662, -0.009, 0.968], [1.902, 1.235, 0.927], [1.428, 1.606, -0.484], [1.438, 2.761, -0.826], [0.892, 0.489, -1.351], [-0.3, -0.158, -0.686], [-0.22, -1.438, -0.142], [-1.318, -2.0, 0.501], [-2.504, -1.285, 0.611], [-2.591, -0.005, 0.071], [-1.495, 0.556, -0.572], [1.016, 1.12, 1.554], [2.497, 2.058, 1.314], [0.625, 0.925, -2.311], [1.677, -0.252, -1.503], [0.706, -1.994, -0.219], [-1.244, -2.994, 0.917], [-3.356, -1.721, 1.111], [-3.513, 0.555, 0.15], [-1.564, 1.551, -0.993]]}

# Brc1ccc(-c2ccco2)o1

{"atoms": ["Br", "C", "C", "C", "C", "C", "C", "C", "C", "O", "O", "H", "H", "H", "H", "H"],
 "positions": [[1.481, 2.094, -3.638], [1.06, 1.786, -1.864], [1.216, 2.546, -0.753], [0.707, 1.754, 0.325], [0.286, 0.584, -0.225], [-0.312, -0.603, 0.32], [-0.722, -1.776, -0.234], [-1.235, -2.56, 0.846], [-1.096, -1.805, 1.963], [-0.532, -0.603, 1.663], [0.497, 0.588, -1.576], [1.639, 3.533, -0.713], [0.659, 2.013, 1.367], [-0.662, -2.038, -1.275], [-1.651, -3.551, 0.796], [-1.334, -1.963, 2.997]]}